Computed proton affinities (gas phase, 298.15 K, ±1.8 kJ/mol):

OCC(Br)CF:

| ion formed | atom | proton affinity (kJ/mol) |
| --- | --- | --- |
| [OH2+]CC(Br)CF | O | 783.2 |

CC1CC(CN)CO1:

| ion formed | atom | proton affinity (kJ/mol) |
| --- | --- | --- |
| CC1CC(C[NH3+])CO1 | N | 945.9 |

CP(C)CP:

| ion formed | atom | proton affinity (kJ/mol) |
| --- | --- | --- |
| C[PH+](C)CP | P | 952.4 |
| CP(C)C[PH3+] | P | 874.7 |

C=C(C)C=C(N)C1CC1:

| ion formed | atom | proton affinity (kJ/mol) |
| --- | --- | --- |
| C=C(C)C=C([NH3+])C1CC1 | N | 906.5 |